## Computed bond strengths of CP(C)CC(CN)CO (isolated molecules, 298.15 K, ±2 kJ/mol)

bond: radicals formed; bond dissociation enthalpy (kJ/mol)
C-P: methyl radical ([CH3]) + C[P]CC(CN)CO; 312.5
C-P: C[P]C + [CH2]C(CN)CO; 305.6
C-C: [CH2]P(C)C + NC[CH]CO; 356.7
C-C: CP(C)C[CH]CO + [CH2]N; 342.1
C-N: [CH2]C(CO)CP(C)C + amino radical ([NH2]); 367.0
C-C: CP(C)C[CH]CN + [CH2]O; 362.3
C-O: [CH2]C(CN)CP(C)C + hydroxyl radical ([OH]); 408.9
C-H: [CH2]P(C)CC(CN)CO + hydrogen atom ([H]); 409.9
C-H: CP(C)[CH]C(CN)CO + hydrogen atom ([H]); 397.5
C-H: CP(C)C[C](CN)CO + hydrogen atom ([H]); 408.7
C-H: CP(C)CC([CH]N)CO + hydrogen atom ([H]); 388.5
N-H: CP(C)CC(C[NH])CO + hydrogen atom ([H]); 420.9
C-H: CP(C)CC([CH]O)CN + hydrogen atom ([H]); 390.3
O-H: CP(C)CC(CN)C[O] + hydrogen atom ([H]); 451.9